## Calculated conformers (gas phase, atoms numbered as in the SMILES, hydrogens last, ±0.4 kJ/mol)

### NC(=O)[C@H]1C[C@H]2CC[C@@H]3COCCC[C@]3(/C=N/O)[C@H]2C1

conformer: shape | ΔE (kJ/mol)
1: H21-N1-C2-O3 174°; N1-C2-C4-C5 89°; C14-C15-C16-N17 131°; C16-N17-O18-H41 -179°; C5 on C6 equatorial; C10 on C9 equatorial; C14 on C15 axial; C16 on C15 equatorial; C20 on C19 axial | 0.0
2: H21-N1-C2-O3 -10°; N1-C2-C4-C5 174°; C14-C15-C16-N17 132°; C16-N17-O18-H41 178°; C5 on C6 equatorial; C10 on C9 equatorial; C14 on C15 axial; C16 on C15 equatorial; C20 on C19 axial | 1.0
3: H21-N1-C2-O3 176°; N1-C2-C4-C5 86°; C14-C15-C16-N17 -26°; C16-N17-O18-H41 -178°; C5 on C6 equatorial; C10 on C9 equatorial; C14 on C15 axial; C16 on C15 equatorial; C20 on C19 axial | 4.3
4: H21-N1-C2-O3 -5°; N1-C2-C4-C5 153°; C14-C15-C16-N17 -27°; C16-N17-O18-H41 -178°; C5 on C6 equatorial; C10 on C9 equatorial; C14 on C15 axial; C16 on C15 equatorial; C20 on C19 axial | 6.0

### C[S@](=O)/N=C\C=C/CO

1: C1-S2-N4-C5 -174°; N4-C5-C6-C7 -87°; C6-C7-C8-O9 -3°; C7-C8-O9-H18 80°; hydrogen bond O9-H···O3 1.89 Å | 0.0
2: C1-S2-N4-C5 134°; N4-C5-C6-C7 174°; C6-C7-C8-O9 129°; C7-C8-O9-H18 -59° | 1.4
3: C1-S2-N4-C5 131°; N4-C5-C6-C7 180°; C6-C7-C8-O9 57°; C7-C8-O9-H18 54° | 3.9

### C[S@](=O)/N=C\C=C\CO

1: C1-S2-N4-C5 133°; N4-C5-C6-C7 -179°; C6-C7-C8-O9 -1°; C7-C8-O9-H18 -61° | 0.0
2: C1-S2-N4-C5 133°; N4-C5-C6-C7 177°; C6-C7-C8-O9 -125°; C7-C8-O9-H18 62° | 0.3
3: C1-S2-N4-C5 129°; N4-C5-C6-C7 176°; C6-C7-C8-O9 -1°; C7-C8-O9-H18 59° | 0.9
4: C1-S2-N4-C5 131°; N4-C5-C6-C7 178°; C6-C7-C8-O9 -135°; C7-C8-O9-H18 -175° | 4.0
5: C1-S2-N4-C5 132°; N4-C5-C6-C7 -180°; C6-C7-C8-O9 123°; C7-C8-O9-H18 71° | 6.4